Computed enthalpies of homolysis (isolated molecules, 298.15 K, ±0.5 kcal/mol)

CSCNC(=O)NCS(C)(=O)=O:

{"bond": "N-H", "radicals_formed": "CSCNC(=O)[N]CS(C)(=O)=O + [H] (hydrogen atom)", "enthalpy_of_homolysis_kcal_per_mol": 105.1}
{"bond": "C-H", "radicals_formed": "[CH2]S(=O)(=O)CNC(=O)NCSC + [H] (hydrogen atom)", "enthalpy_of_homolysis_kcal_per_mol": 104.2}
{"bond": "N-H", "radicals_formed": "CSC[N]C(=O)NCS(C)(=O)=O + [H] (hydrogen atom)", "enthalpy_of_homolysis_kcal_per_mol": 103.0}
{"bond": "C-N", "radicals_formed": "CSC[NH] + CS(=O)(=O)CN[C]=O", "enthalpy_of_homolysis_kcal_per_mol": 97.3}
{"bond": "C-N", "radicals_formed": "CSCN[C]=O + CS(=O)(=O)C[NH]", "enthalpy_of_homolysis_kcal_per_mol": 96.8}
{"bond": "C-N", "radicals_formed": "CSCNC([NH])=O + [CH2]S(C)(=O)=O", "enthalpy_of_homolysis_kcal_per_mol": 95.5}
{"bond": "C-H", "radicals_formed": "[CH2]SCNC(=O)NCS(C)(=O)=O + [H] (hydrogen atom)", "enthalpy_of_homolysis_kcal_per_mol": 94.3}
{"bond": "C-H", "radicals_formed": "CSCNC(=O)N[CH]S(C)(=O)=O + [H] (hydrogen atom)", "enthalpy_of_homolysis_kcal_per_mol": 93.4}
{"bond": "C-H", "radicals_formed": "CS[CH]NC(=O)NCS(C)(=O)=O + [H] (hydrogen atom)", "enthalpy_of_homolysis_kcal_per_mol": 92.3}
{"bond": "C-N", "radicals_formed": "[CH2]SC + CS(=O)(=O)CNC([NH])=O", "enthalpy_of_homolysis_kcal_per_mol": 86.1}
{"bond": "C-S", "radicals_formed": "[CH3] (methyl radical) + CS(=O)(=O)CNC(=O)NC[S]", "enthalpy_of_homolysis_kcal_per_mol": 75.0}
{"bond": "C-S", "radicals_formed": "CSCNC(=O)NC[S](=O)=O + [CH3] (methyl radical)", "enthalpy_of_homolysis_kcal_per_mol": 71.4}
{"bond": "C-S", "radicals_formed": "C[S] + [CH2]NC(=O)NCS(C)(=O)=O", "enthalpy_of_homolysis_kcal_per_mol": 68.5}
{"bond": "C-S", "radicals_formed": "[CH2]NC(=O)NCSC + C[S](=O)=O", "enthalpy_of_homolysis_kcal_per_mol": 67.3}

C1=CC2C=CC(C1)C2:

{"bond": "C-H", "radicals_formed": "[C]1=CC2CC=CC1C2 + [H] (hydrogen atom)", "enthalpy_of_homolysis_kcal_per_mol": 113.7}
{"bond": "C-H", "radicals_formed": "[C]1=CC2C=CCC1C2 + [H] (hydrogen atom)", "enthalpy_of_homolysis_kcal_per_mol": 113.7}
{"bond": "C-H", "radicals_formed": "[C]1=CCC2C=CC1C2 + [H] (hydrogen atom)", "enthalpy_of_homolysis_kcal_per_mol": 110.0}
{"bond": "C-H", "radicals_formed": "[C]1=CC2C=CC(C1)C2 + [H] (hydrogen atom)", "enthalpy_of_homolysis_kcal_per_mol": 108.9}
{"bond": "C-H", "radicals_formed": "C1=C[C]2C=CC(C1)C2 + [H] (hydrogen atom)", "enthalpy_of_homolysis_kcal_per_mol": 104.1}
{"bond": "C-H", "radicals_formed": "[CH]1C2C=CCC1C=C2 + [H] (hydrogen atom)", "enthalpy_of_homolysis_kcal_per_mol": 102.9}
{"bond": "C-H", "radicals_formed": "C1=CC2C=C[C](C1)C2 + [H] (hydrogen atom)", "enthalpy_of_homolysis_kcal_per_mol": 102.5}
{"bond": "C-H", "radicals_formed": "[CH]1C=CC2C=CC1C2 + [H] (hydrogen atom)", "enthalpy_of_homolysis_kcal_per_mol": 84.1}

O=C(C=CCCO)CS:

{"bond": "C-H", "radicals_formed": "O=C([C]=CCCO)CS + [H] (hydrogen atom)", "enthalpy_of_homolysis_kcal_per_mol": 108.1}
{"bond": "C-H", "radicals_formed": "O=C(C=[C]CCO)CS + [H] (hydrogen atom)", "enthalpy_of_homolysis_kcal_per_mol": 106.9}
{"bond": "O-H", "radicals_formed": "[O]CCC=CC(=O)CS + [H] (hydrogen atom)", "enthalpy_of_homolysis_kcal_per_mol": 106.3}
{"bond": "C-C", "radicals_formed": "[CH]=CC(=O)CS + [CH2]CO", "enthalpy_of_homolysis_kcal_per_mol": 102.6}
{"bond": "C-C", "radicals_formed": "O=[C]CS + [CH]=CCCO", "enthalpy_of_homolysis_kcal_per_mol": 97.0}
{"bond": "C-O", "radicals_formed": "[CH2]CC=CC(=O)CS + [OH] (hydroxyl radical)", "enthalpy_of_homolysis_kcal_per_mol": 95.6}
{"bond": "C-H", "radicals_formed": "O=C(C=CC[CH]O)CS + [H] (hydrogen atom)", "enthalpy_of_homolysis_kcal_per_mol": 92.7}
{"bond": "S-H", "radicals_formed": "O=C(C=CCCO)C[S] + [H] (hydrogen atom)", "enthalpy_of_homolysis_kcal_per_mol": 87.8}
{"bond": "C-H", "radicals_formed": "O=C(C=C[CH]CO)CS + [H] (hydrogen atom)", "enthalpy_of_homolysis_kcal_per_mol": 84.4}
{"bond": "C-H", "radicals_formed": "O=C([CH]S)C=CCCO + [H] (hydrogen atom)", "enthalpy_of_homolysis_kcal_per_mol": 80.6}
{"bond": "C-C", "radicals_formed": "O=[C]C=CCCO + [CH2]S", "enthalpy_of_homolysis_kcal_per_mol": 76.8}
{"bond": "C-C", "radicals_formed": "[CH2]C=CC(=O)CS + [CH2]O", "enthalpy_of_homolysis_kcal_per_mol": 70.1}
{"bond": "C-S", "radicals_formed": "[CH2]C(=O)C=CCCO + [SH] (sulfanyl radical)", "enthalpy_of_homolysis_kcal_per_mol": 68.0}